Conformers, computed (isolated molecules, atoms numbered as in the SMILES, hydrogens last, ±0.1 kcal/mol):

**NCC[C@]1(C=O)CC[C@H](C(F)(F)F)[C@H](NC(=O)c2ncsn2)C1**

| conformer | shape | relative energy (kcal/mol) |
| --- | --- | --- |
| 1 | H24-N1-C2-C3 177°; N1-C2-C3-C4 -53°; C2-C3-C4-C5 68°; C3-C4-C5-O6 65°; C8-C9-C10-F11 -72°; C3 on C4 equatorial; C5 on C4 axial; C10 on C9 axial; N15 on C14 equatorial | 0.00 |
| 2 | H24-N1-C2-C3 -77°; N1-C2-C3-C4 -63°; C2-C3-C4-C5 66°; C3-C4-C5-O6 -138°; C8-C9-C10-F11 171°; C3 on C4 equatorial; C5 on C4 axial; C10 on C9 axial; N15 on C14 equatorial | 0.93 |
| 3 | H24-N1-C2-C3 -59°; N1-C2-C3-C4 -177°; C2-C3-C4-C5 66°; C3-C4-C5-O6 -114°; C8-C9-C10-F11 173°; C3 on C4 equatorial; C5 on C4 axial; C10 on C9 axial; N15 on C14 equatorial | 0.95 |
| 4 | H24-N1-C2-C3 175°; N1-C2-C3-C4 -175°; C2-C3-C4-C5 64°; C3-C4-C5-O6 -113°; C8-C9-C10-F11 -71°; C3 on C4 equatorial; C5 on C4 axial; C10 on C9 axial; N15 on C14 equatorial | 1.44 |
| 5 | H24-N1-C2-C3 -59°; N1-C2-C3-C4 -177°; C2-C3-C4-C5 65°; C3-C4-C5-O6 -114°; C8-C9-C10-F11 168°; C3 on C4 equatorial; C5 on C4 axial; C10 on C9 axial; N15 on C14 equatorial | 1.76 |

**NCC[C@]1(C=O)CC[C@@H](C(F)(F)F)[C@@H](NC(=O)c2ncsn2)C1**

| conformer | shape | relative energy (kcal/mol) |
| --- | --- | --- |
| 1 | H24-N1-C2-C3 63°; N1-C2-C3-C4 49°; C2-C3-C4-C5 -74°; C3-C4-C5-O6 -44°; C8-C9-C10-F11 70°; C3 on C4 axial; C5 on C4 equatorial; C10 on C9 axial; N15 on C14 equatorial | 0.00 |
| 2 | H24-N1-C2-C3 76°; N1-C2-C3-C4 56°; C2-C3-C4-C5 -73°; C3-C4-C5-O6 150°; C8-C9-C10-F11 -166°; C3 on C4 axial; C5 on C4 equatorial; C10 on C9 axial; N15 on C14 equatorial | 1.28 |
| 3 | H24-N1-C2-C3 175°; N1-C2-C3-C4 -83°; C2-C3-C4-C5 -71°; C3-C4-C5-O6 -6°; C8-C9-C10-F11 71°; C3 on C4 axial; C5 on C4 equatorial; C10 on C9 axial; N15 on C14 equatorial | 1.79 |
| 4 | H24-N1-C2-C3 -176°; N1-C2-C3-C4 -172°; C2-C3-C4-C5 73°; C3-C4-C5-O6 8°; C8-C9-C10-F11 77°; C3 on C4 axial; C5 on C4 equatorial; C10 on C9 axial; N15 on C14 equatorial | 2.25 |
| 5 | H24-N1-C2-C3 -59°; N1-C2-C3-C4 -174°; C2-C3-C4-C5 68°; C3-C4-C5-O6 -124°; C8-C9-C10-F11 -44°; C3 on C4 axial; C5 on C4 equatorial; C10 on C9 axial; N15 on C14 equatorial | 2.80 |